## Reaction energies, calculated (isolated molecules, 298.15 K, machine-learned potential, ±0.5 kcal/mol)

reaction	reaction enthalpy (kcal/mol)	Gibbs energy of reaction (kcal/mol)
CC=CC(=O)OO + [H][H] (hydrogen) -> CC=CC(=O)O + O (water)	-77.9	-80.5
CC=CC(=O)OO + Cl (hydrogen chloride) -> CC(Cl)CC(=O)OO	-12.7	-1.9
CC=CC(=O)OO + Br (hydrogen bromide) -> CC(Br)CC(=O)OO	-14.5	-3.6
CC=CC(=O)OO + Br (hydrogen bromide) -> CCC(Br)C(=O)OO	-10.6	0.2
COc1ncco1 + ClCl (chlorine) -> ClCOc1ncco1 + Cl (hydrogen chloride)	-27.9	-27.4
COc1ncco1 + O[N+](=O)[O-] (nitric acid) -> COc1ncc([N+](=O)[O-])o1 + O (water)	-23.5	-22.3
COc1ncco1 + O[N+](=O)[O-] (nitric acid) -> COc1nc([N+](=O)[O-])co1 + O (water)	-25.4	-24.2
COc1ncco1 + ClCl (chlorine) -> COc1nc(Cl)co1 + Cl (hydrogen chloride)	-26.6	-26.2